## Isomers (computed, gas phase, 298.15 K)

### C6H11NO2 (±0.008 eV)

isomer,enthalpy above the lowest of these (eV)
C=C[C@@H]1CCO[C@@H]1NO,0.024
C=C[C@@H]1CCO[C@H]1NO,0.000

### C6H6BrN7O5S3 (±0.014 eV)

isomer,enthalpy above the lowest of these (eV)
NS(=O)(=O)[C@@H](O)[C@](Sc1nnns1)(C(=O)CBr)c1nnon1,0.000
NS(=O)(=O)[C@@H](O)[C@@](Sc1nnns1)(C(=O)CBr)c1nnon1,0.059

### C10H13ClS (±0.02 eV)

isomer,enthalpy above the lowest of these (eV)
C=C(C)CC[C@@H](Cl)c1cccs1,0.832
SCC[C@@H](Cl)Cc1ccccc1,0.080
CSc1ccc(C(C)C)c(Cl)c1,0.172
Cl[C@H]1CC[C@H](c2cccs2)CC1,0.000
CS[C@@H](Cl)CCc1ccccc1,0.198
CCCSCc1ccc(Cl)cc1,0.228

### C5H7N (±0.013 eV)

isomer,enthalpy above the lowest of these (eV)
C#C[C@@H]1N[C@H]1C,0.000
CC#CN1CC1,0.421

### C8H13NO3 (±0.01 eV)

isomer,enthalpy above the lowest of these (eV)
CC(=O)[C@@H]1CCCC[C@@H]1[N+](=O)[O-],0.088
CC(=O)[C@@H]1CCCC[C@H]1[N+](=O)[O-],0.000

### C15H16N2 (±0.012 eV)

isomer,enthalpy above the lowest of these (eV)
Cc1ccc([C@@H]2N[C@H]2c2ccc(N)cc2)cc1,0.000
Cc1ccc([C@@H]2N[C@@H]2c2ccc(N)cc2)cc1,0.017